Computed forces (±0.009 eV/Å), one bond to hydrogen stretched or pressed. Atoms in the order of the SMILES, hydrogens last

molecule                   bond    relaxed length (Å)  length (Å)  force on H, away from its neighbour (eV/Å)  energy above the relaxed shape (eV)
CO/C=C\[C@H]1C[C@H]1B(O)O  C1–H11  1.084               1.193       -2.717                                      0.163
C=C(C)N(C(=C)C)C(=O)O      C3–H13  1.087               0.957       6.476                                       0.371